Bond dissociation enthalpy by substituent, calculated (gas phase, 298.15 K, ±2 kJ/mol)

| substituent | molecule | product | bond dissociation enthalpy (kJ/mol) |
| --- | --- | --- | --- |
| dimethylamino | CN(C)c1ccc2ccc(C#N)cc2n1 | CN(C)c1[c]cc2ccc(C#N)cc2n1 + [H] | 463 |
| phenyl | N#Cc1ccc2ccc(-c3ccccc3)nc2c1 | N#Cc1ccc2c[c]c(-c3ccccc3)nc2c1 + [H] | 467 |
| tert-butyl | CC(C)(C)c1ccc2ccc(C#N)cc2n1 | CC(C)(C)c1[c]cc2ccc(C#N)cc2n1 + [H] | 468 |
| vinyl | C=Cc1ccc2ccc(C#N)cc2n1 | C=Cc1[c]cc2ccc(C#N)cc2n1 + [H] | 470 |
| isopropyl | CC(C)c1ccc2ccc(C#N)cc2n1 | CC(C)c1[c]cc2ccc(C#N)cc2n1 + [H] | 472 |
| amino | N#Cc1ccc2ccc(N)nc2c1 | N#Cc1ccc2c[c]c(N)nc2c1 + [H] | 472 |
| methyl | Cc1ccc2ccc(C#N)cc2n1 | Cc1[c]cc2ccc(C#N)cc2n1 + [H] | 472 |
| ethyl | CCc1ccc2ccc(C#N)cc2n1 | CCc1[c]cc2ccc(C#N)cc2n1 + [H] | 473 |
| aminomethyl | N#Cc1ccc2ccc(CN)nc2c1 | N#Cc1ccc2c[c]c(CN)nc2c1 + [H] | 473 |
| cyclopropyl | N#Cc1ccc2ccc(C3CC3)nc2c1 | N#Cc1ccc2c[c]c(C3CC3)nc2c1 + [H] | 473 |
| H | N#Cc1ccc2cccnc2c1 | N#Cc1ccc2c[c]cnc2c1 + [H] | 475 |
| hydroxymethyl | N#Cc1ccc2ccc(CO)nc2c1 | N#Cc1ccc2c[c]c(CO)nc2c1 + [H] | 476 |
| methylthio | CSc1ccc2ccc(C#N)cc2n1 | CSc1[c]cc2ccc(C#N)cc2n1 + [H] | 476 |
| mercapto | N#Cc1ccc2ccc(S)nc2c1 | N#Cc1ccc2c[c]c(S)nc2c1 + [H] | 476 |
| acetamido | CC(=O)Nc1ccc2ccc(C#N)cc2n1 | CC(=O)Nc1[c]cc2ccc(C#N)cc2n1 + [H] | 477 |
| acetoxy | CC(=O)Oc1ccc2ccc(C#N)cc2n1 | CC(=O)Oc1[c]cc2ccc(C#N)cc2n1 + [H] | 478 |
| ethynyl | C#Cc1ccc2ccc(C#N)cc2n1 | C#Cc1[c]cc2ccc(C#N)cc2n1 + [H] | 478 |
| bromo | N#Cc1ccc2ccc(Br)nc2c1 | N#Cc1ccc2c[c]c(Br)nc2c1 + [H] | 480 |
| trifluoromethyl | N#Cc1ccc2ccc(C(F)(F)F)nc2c1 | N#Cc1ccc2c[c]c(C(F)(F)F)nc2c1 + [H] | 480 |
| methoxy | COc1ccc2ccc(C#N)cc2n1 | COc1[c]cc2ccc(C#N)cc2n1 + [H] | 480 |
| chloro | N#Cc1ccc2ccc(Cl)nc2c1 | N#Cc1ccc2c[c]c(Cl)nc2c1 + [H] | 481 |
| hydroxy | N#Cc1ccc2ccc(O)nc2c1 | N#Cc1ccc2c[c]c(O)nc2c1 + [H] | 481 |
| cyano | N#Cc1ccc2ccc(C#N)nc2c1 | N#Cc1ccc2c[c]c(C#N)nc2c1 + [H] | 481 |
| methoxycarbonyl | COC(=O)c1ccc2ccc(C#N)cc2n1 | COC(=O)c1[c]cc2ccc(C#N)cc2n1 + [H] | 482 |
| fluoro | N#Cc1ccc2ccc(F)nc2c1 | N#Cc1ccc2c[c]c(F)nc2c1 + [H] | 482 |
| acetyl | CC(=O)c1ccc2ccc(C#N)cc2n1 | CC(=O)c1[c]cc2ccc(C#N)cc2n1 + [H] | 483 |
| formyl | N#Cc1ccc2ccc(C=O)nc2c1 | N#Cc1ccc2c[c]c(C=O)nc2c1 + [H] | 484 |
| nitro | N#Cc1ccc2ccc([N+](=O)[O-])nc2c1 | N#Cc1ccc2c[c]c([N+](=O)[O-])nc2c1 + [H] | 484 |
| methylsulfonyl | CS(=O)(=O)c1ccc2ccc(C#N)cc2n1 | CS(=O)(=O)c1[c]cc2ccc(C#N)cc2n1 + [H] | 485 |
| carbamoyl | N#Cc1ccc2ccc(C(N)=O)nc2c1 | N#Cc1ccc2c[c]c(C(N)=O)nc2c1 + [H] | 485 |
| carboxy | N#Cc1ccc2ccc(C(=O)O)nc2c1 | N#Cc1ccc2c[c]c(C(=O)O)nc2c1 + [H] | 487 |

| substituent | molecule | product | bond dissociation enthalpy (kJ/mol) |
| --- | --- | --- | --- |
| tert-butyl | CC(=O)NCN(C)C(=O)CC(C)(C)C | C[N]CNC(C)=O + CC(C)(C)C[C]=O | 386 |
| dimethylamino | CC(=O)NCN(C)C(=O)CN(C)C | C[N]CNC(C)=O + CN(C)C[C]=O | 388 |
| amino | CC(=O)NCN(C)C(=O)CN | C[N]CNC(C)=O + NC[C]=O | 388 |
| bromo | CC(=O)NCN(C)C(=O)CBr | C[N]CNC(C)=O + O=[C]CBr | 389 |
| methoxy | COCC(=O)N(C)CNC(C)=O | COC[C]=O + C[N]CNC(C)=O | 389 |
| cyclopropyl | CC(=O)NCN(C)C(=O)CC1CC1 | C[N]CNC(C)=O + O=[C]CC1CC1 | 389 |
| ethyl | CCCC(=O)N(C)CNC(C)=O | CCC[C]=O + C[N]CNC(C)=O | 389 |
| methyl | CCC(=O)N(C)CNC(C)=O | CC[C]=O + C[N]CNC(C)=O | 390 |
| H | CC(=O)NCN(C)C(C)=O | C[N]CNC(C)=O + C[C]=O | 390 |
| chloro | CC(=O)NCN(C)C(=O)CCl | C[N]CNC(C)=O + O=[C]CCl | 390 |
| isopropyl | CC(=O)NCN(C)C(=O)CC(C)C | C[N]CNC(C)=O + CC(C)C[C]=O | 390 |
| vinyl | C=CCC(=O)N(C)CNC(C)=O | C=CC[C]=O + C[N]CNC(C)=O | 390 |
| mercapto | CC(=O)NCN(C)C(=O)CS | C[N]CNC(C)=O + O=[C]CS | 391 |
| methylthio | CSCC(=O)N(C)CNC(C)=O | CSC[C]=O + C[N]CNC(C)=O | 392 |
| fluoro | CC(=O)NCN(C)C(=O)CF | C[N]CNC(C)=O + O=[C]CF | 392 |
| trifluoromethyl | CC(=O)NCN(C)C(=O)CC(F)(F)F | C[N]CNC(C)=O + O=[C]CC(F)(F)F | 393 |
| aminomethyl | CC(=O)NCN(C)C(=O)CCN | C[N]CNC(C)=O + NCC[C]=O | 394 |
| acetoxy | CC(=O)NCN(C)C(=O)COC(C)=O | C[N]CNC(C)=O + CC(=O)OC[C]=O | 395 |
| phenyl | CC(=O)NCN(C)C(=O)Cc1ccccc1 | C[N]CNC(C)=O + O=[C]Cc1ccccc1 | 395 |
| ethynyl | C#CCC(=O)N(C)CNC(C)=O | C#CC[C]=O + C[N]CNC(C)=O | 395 |
| benzyl | CC(=O)NCN(C)C(=O)CCc1ccccc1 | C[N]CNC(C)=O + O=[C]CCc1ccccc1 | 395 |
| formyl | CC(=O)NCN(C)C(=O)CC=O | C[N]CNC(C)=O + O=[C]CC=O | 396 |
| nitro | CC(=O)NCN(C)C(=O)C[N+](=O)[O-] | C[N]CNC(C)=O + O=[C]C[N+](=O)[O-] | 396 |
| methoxycarbonyl | COC(=O)CC(=O)N(C)CNC(C)=O | COC(=O)C[C]=O + C[N]CNC(C)=O | 398 |
| carboxy | CC(=O)NCN(C)C(=O)CC(=O)O | C[N]CNC(C)=O + O=[C]CC(=O)O | 399 |
| hydroxymethyl | CC(=O)NCN(C)C(=O)CCO | C[N]CNC(C)=O + O=[C]CCO | 399 |
| acetyl | CC(=O)CC(=O)N(C)CNC(C)=O | CC(=O)C[C]=O + C[N]CNC(C)=O | 399 |
| carbamoyl | CC(=O)NCN(C)C(=O)CC(N)=O | C[N]CNC(C)=O + NC(=O)C[C]=O | 400 |
| hydroxy | CC(=O)NCN(C)C(=O)CO | C[N]CNC(C)=O + O=[C]CO | 404 |
| acetamido | CC(=O)NCC(=O)N(C)CNC(C)=O | CC(=O)NC[C]=O + C[N]CNC(C)=O | 406 |
| methylsulfonyl | CC(=O)NCN(C)C(=O)CS(C)(=O)=O | C[N]CNC(C)=O + CS(=O)(=O)C[C]=O | 409 |

| substituent | molecule | product | bond dissociation enthalpy (kJ/mol) |
| --- | --- | --- | --- |
| tert-butyl | CC(=O)c1cccc(C(C)(C)C)n1 | CC(=O)c1c[c]cc(C(C)(C)C)n1 + [H] | 468 |
| aminomethyl | CC(=O)c1cccc(CN)n1 | CC(=O)c1c[c]cc(CN)n1 + [H] | 468 |
| benzyl | CC(=O)c1cccc(Cc2ccccc2)n1 | CC(=O)c1c[c]cc(Cc2ccccc2)n1 + [H] | 468 |
| dimethylamino | CC(=O)c1cccc(N(C)C)n1 | CC(=O)c1c[c]cc(N(C)C)n1 + [H] | 468 |
| isopropyl | CC(=O)c1cccc(C(C)C)n1 | CC(=O)c1c[c]cc(C(C)C)n1 + [H] | 468 |
| ethyl | CCc1cccc(C(C)=O)n1 | CCc1c[c]cc(C(C)=O)n1 + [H] | 468 |
| cyclopropyl | CC(=O)c1cccc(C2CC2)n1 | CC(=O)c1c[c]cc(C2CC2)n1 + [H] | 469 |
| H | CC(=O)c1ccccn1 | CC(=O)c1c[c]ccn1 + [H] | 469 |
| phenyl | CC(=O)c1cccc(-c2ccccc2)n1 | CC(=O)c1c[c]cc(-c2ccccc2)n1 + [H] | 469 |
| vinyl | C=Cc1cccc(C(C)=O)n1 | C=Cc1c[c]cc(C(C)=O)n1 + [H] | 469 |
| amino | CC(=O)c1cccc(N)n1 | CC(=O)c1c[c]cc(N)n1 + [H] | 469 |
| methylthio | CSc1cccc(C(C)=O)n1 | CSc1c[c]cc(C(C)=O)n1 + [H] | 469 |
| acetyl | CC(=O)c1cccc(C(C)=O)n1 | CC(=O)c1c[c]cc(C(C)=O)n1 + [H] | 470 |
| mercapto | CC(=O)c1cccc(S)n1 | CC(=O)c1c[c]cc(S)n1 + [H] | 470 |
| ethynyl | C#Cc1cccc(C(C)=O)n1 | C#Cc1c[c]cc(C(C)=O)n1 + [H] | 470 |
| hydroxymethyl | CC(=O)c1cccc(CO)n1 | CC(=O)c1c[c]cc(CO)n1 + [H] | 470 |
| methoxy | COc1cccc(C(C)=O)n1 | COc1c[c]cc(C(C)=O)n1 + [H] | 470 |
| formyl | CC(=O)c1cccc(C=O)n1 | CC(=O)c1c[c]cc(C=O)n1 + [H] | 470 |
| acetamido | CC(=O)Nc1cccc(C(C)=O)n1 | CC(=O)Nc1c[c]cc(C(C)=O)n1 + [H] | 471 |
| methoxycarbonyl | COC(=O)c1cccc(C(C)=O)n1 | COC(=O)c1c[c]cc(C(C)=O)n1 + [H] | 471 |
| bromo | CC(=O)c1cccc(Br)n1 | CC(=O)c1c[c]cc(Br)n1 + [H] | 471 |
| carbamoyl | CC(=O)c1cccc(C(N)=O)n1 | CC(=O)c1c[c]cc(C(N)=O)n1 + [H] | 471 |
| acetoxy | CC(=O)Oc1cccc(C(C)=O)n1 | CC(=O)Oc1c[c]cc(C(C)=O)n1 + [H] | 471 |
| chloro | CC(=O)c1cccc(Cl)n1 | CC(=O)c1c[c]cc(Cl)n1 + [H] | 471 |
| hydroxy | CC(=O)c1cccc(O)n1 | CC(=O)c1c[c]cc(O)n1 + [H] | 471 |
| methylsulfonyl | CC(=O)c1cccc(S(C)(=O)=O)n1 | CC(=O)c1c[c]cc(S(C)(=O)=O)n1 + [H] | 471 |
| trifluoromethyl | CC(=O)c1cccc(C(F)(F)F)n1 | CC(=O)c1c[c]cc(C(F)(F)F)n1 + [H] | 472 |
| carboxy | CC(=O)c1cccc(C(=O)O)n1 | CC(=O)c1c[c]cc(C(=O)O)n1 + [H] | 472 |
| fluoro | CC(=O)c1cccc(F)n1 | CC(=O)c1c[c]cc(F)n1 + [H] | 473 |
| cyano | CC(=O)c1cccc(C#N)n1 | CC(=O)c1c[c]cc(C#N)n1 + [H] | 473 |
| nitro | CC(=O)c1cccc([N+](=O)[O-])n1 | CC(=O)c1c[c]cc([N+](=O)[O-])n1 + [H] | 474 |